# Acidities (calculated, isolated molecules, 298.15 K, machine-learned potential, ±2 kJ/mol)

## COC(=O)CC(O)CC(C)=O

{"ion_formed": "[CH2-]C(=O)CC(O)CC(=O)OC", "atom": "C", "deprotonation_enthalpy_kj_per_mol": 1478}
{"ion_formed": "COC(=O)CC(O)[CH-]C(C)=O", "atom": "C", "deprotonation_enthalpy_kj_per_mol": 1479}
{"ion_formed": "COC(=O)[CH-]C(O)CC(C)=O", "atom": "C", "deprotonation_enthalpy_kj_per_mol": 1498}
{"ion_formed": "COC(=O)CC([O-])CC(C)=O", "atom": "O", "deprotonation_enthalpy_kj_per_mol": 1508}

## CSc1cc(C=O)cc(NC(C)=O)c1

{"ion_formed": "CSc1cc(C=O)cc([N-]C(C)=O)c1", "atom": "N", "deprotonation_enthalpy_kj_per_mol": 1419}
{"ion_formed": "[CH2-]C(=O)Nc1cc(C=O)cc(SC)c1", "atom": "C", "deprotonation_enthalpy_kj_per_mol": 1504}